## Geometry (computed, isolated molecules, Å, at the energy minimum)

19
C8H8O2S
S 1.6703 0.4591 -2.1575
C -1.7124 -1.8703 1.2193
H 2.2693 3.8976 -1.2972
C 0.6660 0.9952 -0.8710
H -2.3757 -1.2223 0.6673
H -0.9159 -0.4514 -0.9623
C -0.3728 -1.7541 1.2239
C 1.9271 2.8784 -1.3795
H -0.9911 0.6732 0.4082
C -0.3195 0.0919 -0.2263
C 0.9153 2.3042 -0.5640
H -1.5885 -3.5721 2.5606
O 0.3849 -0.8615 0.5809
H 3.1973 2.1473 -3.0198
C 2.4252 1.9874 -2.2868
C -2.3083 -2.9403 2.0075
H 0.2390 -2.4372 1.7999
H 0.3891 2.8326 0.2172
O -3.4993 -3.1576 2.0796

Structure: O=C/C=C/OCc1cccs1

19
C8H8O2S
C -0.4509 -3.4005 1.2867
O -0.7144 -0.5419 1.2832
H 0.0135 1.3320 1.7947
C 0.6536 -2.4585 1.1351
H -0.6708 1.6590 -3.7654
C 0.4892 -1.1272 1.1202
H 1.6495 -2.8610 1.0272
C 0.6592 2.0401 -0.7085
O -0.2977 -4.6058 1.3166
C -0.7158 0.8810 1.1182
C -0.4096 1.3016 -0.2785
C -0.4203 1.6663 -2.7184
H 1.4070 2.8108 -2.6477
C 0.6530 2.2547 -2.1134
H -1.4559 -2.9597 1.3712
S -1.4241 0.8585 -1.5931
H 1.3288 -0.4544 0.9836
H -1.7119 1.1872 1.4266
H 1.4176 2.4179 -0.0383

Structure: O=C/C=C\OCc1cccs1

16
C4H7BO4
C 1.6531 -1.3989 0.4586
B -1.4600 1.3076 -0.9215
H -1.3566 -1.3821 -0.8255
H 0.6147 0.8478 -0.0473
O 0.4310 -1.8742 -0.0674
C -0.4497 -0.9244 -0.4559
H 2.2879 -2.2751 0.5826
C 1.4619 -0.7571 1.8169
C -0.3028 0.4090 -0.4206
H 2.1452 -0.7001 -0.2193
O -1.4043 2.6754 -0.9197
H -3.2428 1.3823 -1.6665
H -0.5840 3.0254 -0.5739
O 2.2900 -0.0450 2.3240
H 0.5172 -1.0157 2.3268
O -2.6008 0.7252 -1.3913

Structure: O=CCO/C=C/B(O)O

16
C4H7BO4
C -0.4121 0.0123 0.8628
H -0.1153 -0.0794 1.9028
O -1.2556 0.2738 -2.0729
H -2.9986 1.8938 -2.2756
B -1.8157 0.9832 -1.0518
O -2.8046 1.8754 -1.3364
O 0.2705 -0.8141 0.0070
H 1.7188 -2.2177 -0.1130
C 1.4257 -1.4139 0.5601
H 1.2221 -1.8449 1.5422
H 2.4147 0.5393 0.1656
H -0.5774 -0.3243 -1.7479
H -1.8646 1.4105 1.2048
O 3.5945 -0.6934 1.2493
C -1.3762 0.8301 0.4342
C 2.5738 -0.4309 0.6687

Structure: O=CCO/C=C\B(O)O

24
C10H9NO4
C 0.9218 0.8728 0.8885
C 2.8511 -0.4826 1.2260
C -1.0909 0.0191 -0.2499
C -3.6651 0.4415 -1.2439
H -2.4819 1.7581 -2.5839
C 0.9372 -1.4180 0.1517
H -1.6236 0.8650 0.1626
C 0.2663 -0.1928 0.2608
H 2.7569 -2.5054 0.5457
O 4.7564 -1.7255 1.5835
O 4.7357 0.3286 2.2719
O -3.4362 2.8202 -1.1533
C 2.2304 -1.5675 0.6240
H -4.6567 0.3044 -1.6729
H -3.7438 0.4136 -0.1558
C 2.2139 0.7385 1.3730
C -1.6417 -0.7432 -1.2055
C -3.1380 1.7881 -1.6964
H 2.7277 1.5563 1.8527
H 0.4403 -2.2717 -0.2865
H 0.4129 1.8220 0.9881
H -1.1134 -1.5643 -1.6680
O -2.8766 -0.6191 -1.7448
N 4.2171 -0.6381 1.7324

Structure: O=CCO/C=C/c1ccc([N+](=O)[O-])cc1

24
C10H9NO4
H 1.7256 0.1255 2.5562
C 0.4763 0.2225 0.8110
H -2.9285 0.3589 0.9242
H 2.6327 0.1859 -1.9313
O 0.5823 0.2670 -2.2095
C 1.6361 0.1986 -0.0735
C 1.0797 -1.4193 -3.8796
C 1.6808 0.2069 -1.4123
N -2.7462 0.2717 3.5679
H -1.0543 0.3368 -0.6979
C 0.7081 0.1749 2.1935
O 1.5078 -1.8056 -4.9358
O -3.8808 0.3063 3.1135
C -0.8503 0.2920 0.3587
C 0.8494 0.0486 -3.5824
C -1.9047 0.3069 1.2587
H -0.0317 0.3790 -4.1300
H -0.1631 0.1566 4.1669
C -0.3354 0.1913 3.1032
O -2.4742 0.2491 4.7596
H 0.8110 -2.1122 -3.0624
H 2.6037 0.1724 0.4089
C -1.6317 0.2556 2.6167
H 1.7074 0.6308 -3.9242

Structure: O=CCO/C=C\c1ccc([N+](=O)[O-])cc1